## Calculated isomers (gas phase, 298.15 K, from a machine-learned potential, ±0.01 eV)

### C6H6ClN3O2

isomer: relative enthalpy (eV)
- CC(=O)O/N=C(/Cl)c1cc[nH]n1: 0.108
- CC(=O)O/N=C(\Cl)c1cc[nH]n1: 0.000

### C5H7BrO

- O=CC/C=C\CBr: 0.068
- O=CC/C=C/CBr: 0.000

### C9H16OSi

- CC#C/C=C\OC[Si](C)(C)C: 0.055
- CC#C/C=C/OC[Si](C)(C)C: 0.000

### C11H21N

- C=C[C@@H](N/C=C\C(C)C)C(C)C: 0.009
- C=C[C@@H](N/C=C/C(C)C)C(C)C: 0.000

### C19H25NO3

- COC(=O)[C@@H]1CCCC[C@H]2CCC[C@]21C(=O)Nc1ccccc1: 0.164
- COC(=O)[C@@H]1CCCC[C@H]2CCC[C@@]21C(=O)Nc1ccccc1: 0.146
- COC(=O)[C@@H]1CCCC[C@@H]2CCC[C@@]21C(=O)Nc1ccccc1: 0.144
- COC(=O)[C@@H]1CCCC[C@@H]2CCC[C@]21C(=O)Nc1ccccc1: 0.000

### C5H8O2S

- CC(=O)CO/C=C/S: 0.041
- CC(=O)CO/C=C\S: 0.000

### C12H12N4O3S

- COC(=O)/C(=C\CCc1cncs1)c1[nH]nnc1C=O: 0.043
- COC(=O)/C(=C/CCc1cncs1)c1[nH]nnc1C=O: 0.000

### C8H10O4

- COC(=O)[C@@H](C=O)/C=C/C(C)=O: 0.036
- COC(=O)[C@@H](C=O)/C=C\C(C)=O: 0.000